## Proton affinities, computed (isolated molecules, 298.15 K, ±1.8 kJ/mol)

### ONc1cn[nH]n1

ion formed: atom; proton affinity (kJ/mol)
ONc1cn[nH][nH+]1: N; 858
ONc1c[nH+][nH]n1: N; 843
O[NH2+]c1cn[nH]n1: N; 827
[OH2+]Nc1cn[nH]n1: O; 757

### ONc1cnccn1

ONc1c[nH+]ccn1: N; 905
ONc1cncc[nH+]1: N; 903
O[NH2+]c1cnccn1: N; 833

### ONc1cncnc1

ONc1cnc[nH+]c1: N; 910
O[NH2+]c1cncnc1: N; 808

### ONc1cncnn1

ONc1cncn[nH+]1: N; 895
ONc1cnc[nH+]n1: N; 894
ONc1c[nH+]cnn1: N; 854
O[NH2+]c1cncnn1: N; 794

### ONc1cncs1

ONc1c[nH+]cs1: N; 921
O[NH2+]c1cncs1: N; 823

### ONc1cnnc2c1CCC1(C(F)F)CCCSC21

ONc1cn[nH+]c2c1CCC1(C(F)F)CCCSC21: N; 996
ONc1c[nH+]nc2c1CCC1(C(F)F)CCCSC21: N; 976
ONc1cnnc2c1CCC1(C(F)F)CCC[SH+]C21: S; 873
O[NH2+]c1cnnc2c1CCC1(C(F)F)CCCSC21: N; 826

### ONc1cnon1

ONc1cno[nH+]1: N; 822
ONc1c[nH+]on1: N; 793
O[NH2+]c1cnon1: N; 765
[OH2+]Nc1cnon1: O; 705

### ONc1cnsn1

ONc1cns[nH+]1: N; 860
ONc1c[nH+]sn1: N; 843
O[NH2+]c1cnsn1: N; 804

### ONc1cocn1

ONc1coc[nH+]1: N; 879
O[NH2+]c1cocn1: N; 834

### ONc1csnn1

ONc1csn[nH+]1: N; 880
ONc1cs[nH+]n1: N; 854
O[NH2+]c1csnn1: N; 812

### ONc1n[nH]nc1Br

ONc1[nH+][nH]nc1Br: N; 847
ONc1n[nH][nH+]c1Br: N; 824
O[NH2+]c1n[nH]nc1Br: N; 821
[OH2+]Nc1n[nH]nc1Br: O; 743